Computed conformers (isolated molecules, atoms numbered as in the SMILES, hydrogens last, from a machine-learned potential, ±0.004 eV):

OB(O)/C=C\C=N/C1CC1:

| conformer | shape | relative energy (eV) |
| --- | --- | --- |
| 1 | H11-O1-B2-O3 0°; O1-B2-O3-H12 180°; O1-B2-C4-C5 -1°; C4-C5-C6-N7 -178°; C6-N7-C8-C9 147° | 0.000 |
| 2 | H11-O1-B2-O3 -176°; O1-B2-O3-H12 0°; O1-B2-C4-C5 35°; C4-C5-C6-N7 -167°; C6-N7-C8-C9 149° | 0.007 |
| 3 | H11-O1-B2-O3 0°; O1-B2-O3-H12 0°; O1-B2-C4-C5 -1°; C4-C5-C6-N7 -178°; C6-N7-C8-C9 146° | 0.102 |

OB(O)/C=C\C=N\C1CC1:

| conformer | shape | relative energy (eV) |
| --- | --- | --- |
| 1 | H11-O1-B2-O3 0°; O1-B2-O3-H12 180°; O1-B2-C4-C5 -180°; C4-C5-C6-N7 0°; C6-N7-C8-C9 147°; hydrogen bond O3-H···N7 1.73 Å | 0.000 |
| 2 | H11-O1-B2-O3 0°; O1-B2-O3-H12 0°; O1-B2-C4-C5 -3°; C4-C5-C6-N7 180°; C6-N7-C8-C9 147° | 0.292 |
| 3 | H11-O1-B2-O3 -175°; O1-B2-O3-H12 -177°; O1-B2-C4-C5 50°; C4-C5-C6-N7 -178°; C6-N7-C8-C9 146° | 0.300 |
| 4 | H11-O1-B2-O3 174°; O1-B2-O3-H12 -1°; O1-B2-C4-C5 -44°; C4-C5-C6-N7 179°; C6-N7-C8-C9 37° | 0.379 |
| 5 | H11-O1-B2-O3 0°; O1-B2-O3-H12 0°; O1-B2-C4-C5 4°; C4-C5-C6-N7 180°; C6-N7-C8-C9 -36° | 0.426 |

C[C@H]1[C@H](Cl)NC[C@H](CC(=O)N(C)c2ncn[nH]2)S[C@H]1[N+](=O)[O-]:

| conformer | shape | relative energy (eV) |
| --- | --- | --- |
| 1 | C6-C7-C8-C9 71°; C7-C8-C9-O10 7°; C8-C9-N11-C12 1°; C9-N11-C13-N14 -178°; S18-C19-N20-O21 172°; hydrogen bond N17-H···O10 2.02 Å | 0.000 |
| 2 | C6-C7-C8-C9 73°; C7-C8-C9-O10 -91°; C8-C9-N11-C12 3°; C9-N11-C13-N14 -177°; S18-C19-N20-O21 172°; hydrogen bond N17-H···O10 2.01 Å | 0.017 |
| 3 | C6-C7-C8-C9 71°; C7-C8-C9-O10 -102°; C8-C9-N11-C12 1°; C9-N11-C13-N14 178°; S18-C19-N20-O21 171°; hydrogen bond N17-H···O10 2.01 Å | 0.027 |
| 4 | C6-C7-C8-C9 164°; C7-C8-C9-O10 -27°; C8-C9-N11-C12 -1°; C9-N11-C13-N14 180°; S18-C19-N20-O21 -10°; hydrogen bond N17-H···O10 2.00 Å | 0.089 |
| 5 | C6-C7-C8-C9 169°; C7-C8-C9-O10 -51°; C8-C9-N11-C12 -4°; C9-N11-C13-N14 -179°; S18-C19-N20-O21 -147°; hydrogen bond N17-H···O10 1.99 Å | 0.143 |

C[C@H]1[C@@H](Cl)NC[C@H](CC(=O)N(C)c2ncn[nH]2)S[C@@H]1[N+](=O)[O-]:

| conformer | shape | relative energy (eV) |
| --- | --- | --- |
| 1 | C6-C7-C8-C9 70°; C7-C8-C9-O10 10°; C8-C9-N11-C12 1°; C9-N11-C13-N14 -178°; S18-C19-N20-O21 -63°; hydrogen bond N17-H···O10 2.02 Å | 0.000 |
| 2 | C6-C7-C8-C9 165°; C7-C8-C9-O10 -60°; C8-C9-N11-C12 -4°; C9-N11-C13-N14 -179°; S18-C19-N20-O21 124°; hydrogen bond N17-H···O10 2.00 Å | 0.046 |
| 3 | C6-C7-C8-C9 -67°; C7-C8-C9-O10 5°; C8-C9-N11-C12 1°; C9-N11-C13-N14 180°; S18-C19-N20-O21 -62°; hydrogen bond N17-H···O10 2.01 Å | 0.095 |
| 4 | C6-C7-C8-C9 62°; C7-C8-C9-O10 -102°; C8-C9-N11-C12 3°; C9-N11-C13-N14 178°; S18-C19-N20-O21 117°; hydrogen bond N17-H···O10 2.02 Å | 0.133 |